Reaction thermochemistry, calculated (isolated molecules, 298.15 K, from a machine-learned potential, ±3 kJ/mol):

reaction	reaction enthalpy (kJ/mol)
CCC(=N)C(=O)OC + ClCl = COC(=O)C(=N)CCCl + Cl	-118.4
CC(C)(C)CC1CCC2CCCCCOC2C1 + C = CC(C)C + CCC1CCC2CCCCCOC2C1	9.6